Reaction energies (computed, isolated molecules, 298.15 K, machine-learned potential, ±4 kJ/mol)

reaction,type,ΔH (kJ/mol),ΔG (kJ/mol),log10 K
CC(C)c1ccc([N+](=O)[O-])cn1 + nitric acid (O[N+](=O)[O-]) ⇌ CC(C)c1cc([N+](=O)[O-])c([N+](=O)[O-])cn1 + water (O),nitration of the aromatic ring with nitric acid,-75.1,-68.6,12.0
CCc1ccc(-c2ccccc2)cn1 + nitric acid (O[N+](=O)[O-]) ⇌ CCc1ccc(-c2ccccc2)c([N+](=O)[O-])n1 + water (O),nitration of the aromatic ring with nitric acid,-111.2,-105.9,18.6
CCc1ccc(-c2ccccc2)nc1 + nitric acid (O[N+](=O)[O-]) ⇌ CCc1ccc(-c2cccc([N+](=O)[O-])c2)nc1 + water (O),nitration of the aromatic ring with nitric acid,-130.3,-123.7,21.7